Computed reaction enthalpies from bond strengths (isolated molecules, 298.15 K, bond dissociation enthalpies in kJ/mol, ±2 kJ/mol):

CSCNC(=O)CS + OO (hydrogen peroxide) → CSCO + O=C(CS)NO; broken C-N in CSCNC(=O)CS 379.5, O-O in OO (hydrogen peroxide) 209.5; formed C-O in CSCO 368.4, N-O in O=C(CS)NO 298.7; ΔH 589.0 - 667.1 = -78.1 kJ/mol

CSC1CCCC(S)C1 + Cl (hydrogen chloride) → CSC1CCCC(S)C1Cl + [H][H] (hydrogen); broken C-H in CSC1CCCC(S)C1 415.3, Cl-H in Cl (hydrogen chloride) 431.1; formed C-Cl in CSC1CCCC(S)C1Cl 355.0, H-H in [H][H] (hydrogen) 435.4; ΔH 846.4 - 790.4 = 56.0 kJ/mol

O=C(O)CN=CCO + S (hydrogen sulfide) → O=C(O)CN=CCS + O (water); broken C-O in O=C(O)CN=CCO 348.0, S-H in S (hydrogen sulfide) 380.5; formed C-S in O=C(O)CN=CCS 263.8, O-H in O (water) 496.4; ΔH 728.5 - 760.2 = -31.7 kJ/mol

[N-]=[N+]=CCCCCCl + S (hydrogen sulfide) → [N-]=[N+]=CCS + CCCCl; broken C-C in [N-]=[N+]=CCCCCCl 298.9, S-H in S (hydrogen sulfide) 380.5; formed C-S in [N-]=[N+]=CCS 234.7, C-H in CCCCl 426.2; ΔH 679.4 - 660.9 = 18.5 kJ/mol